Computed reaction enthalpies from bond strengths (gas phase, 298.15 K, bond dissociation enthalpies in kJ/mol, ±2 kJ/mol)

C=CN(C)COC(C)=O + O → CO + C=CNCOC(C)=O; broken C-N in C=CN(C)COC(C)=O 307.8, O-H in O 496.4; formed C-O in CO 384.1, N-H in C=CNCOC(C)=O 379.3; ΔH 804.2 - 763.4 = 40.8 kJ/mol

C1=C(c2ccco2)C1 + F → FC1=CC1 + c1ccoc1; broken C-C in C1=C(c2ccco2)C1 528.0, F-H in F 570.3; formed C-F in FC1=CC1 488.8, C-H in c1ccoc1 501.7; ΔH 1098.3 - 990.5 = 107.8 kJ/mol

CCC(C)OC(C)=O + Br → CCBr + CCOC(C)=O; broken C-C in CCC(C)OC(C)=O 371.3, Br-H in Br 364.7; formed C-Br in CCBr 296.5, C-H in CCOC(C)=O 409.3; ΔH 736.0 - 705.8 = 30.2 kJ/mol